## Vibrations of CO[C@H]1C[C@H](NC(=O)c2ccccc2)S[C@@]2(S(N)(=O)=O)CCN[C@H]12, C15H21N3O4S2, calculated (gas phase, harmonic)

Frequencies (harmonic, cm-1): 6, 18, 25, 37, 51, 74, 99, 120, 137, 155, 168, 172, 189, 221, 223, 240, 265, 275, 279, 293, 320, 336, 375, 381, 394, 403, 409, 438, 457, 466, 499, 513, 516, 535, 564, 621, 625, 631, 637, 656, 682, 705, 714, 719, 745, 808, 813, 858, 865, 883, 895, 904, 933, 947, 952, 964, 993, 998, 1012, 1017, 1039, 1049, 1063, 1075, 1084, 1103, 1108, 1117, 1134, 1152, 1156, 1169, 1174, 1185, 1190, 1206, 1211, 1225, 1231, 1260, 1263, 1278, 1290, 1292, 1311, 1329, 1343, 1351, 1361, 1364, 1379, 1395, 1411, 1414, 1450, 1480, 1481, 1488, 1503, 1506, 1520, 1525, 1534, 1562, 1615, 1630, 1653, 1728, 2936, 3006, 3039, 3051, 3069, 3081, 3090, 3091, 3100, 3110, 3133, 3140, 3181, 3187, 3196, 3206, 3214, 3432, 3535, 3605, 3608
Zero-point energy: 229.6 kcal/mol
Entropy at 298.15 K (vibrations below 60 cm^-1 counted as 60): 652.5 J/(mol K)
Rotational constants (GHz): 0.369, 0.137, 0.127